Enthalpies of isomers, calculated (isolated molecules, 298.15 K)

**C4H7NO2S (±0.18 kcal/mol)**

isomer: enthalpy above the lowest of these (kcal/mol)
C/N=C(/S)CC(=O)O: 5.1
C/N=C(\S)CC(=O)O: 0.0

**C5H5BrO (±0.3 kcal/mol)**

Br[C@H]1C=C1[C@H]1CO1: 58.8
CC(=O)[C@H]1C=C1Br: 35.3
O=C[C@H]1C=C(Br)C1: 17.1
O=CC1=C[C@H](Br)C1: 15.1
BrC1C=COC=C1: 0.0

**C15H27BrNOP (±0.3 kcal/mol)**

CP(C)[C@H]1CC[C@H](NC(=O)[C@@H]2CCC[C@H](Br)CC2)C1: 1.7
CP(C)[C@H]1CC[C@@H](NC(=O)[C@H]2CCC[C@H](Br)CC2)C1: 0.4
CP(C)[C@H]1CC[C@H](NC(=O)[C@@H]2CCC[C@@H](Br)CC2)C1: 0.4
CP(C)[C@H]1CC[C@H](NC(=O)[C@H]2CCC[C@H](Br)CC2)C1: 0.0

**C6H14N2O (±0.4 kcal/mol)**

CN(C)CC(=O)CCN: 30.5
NC[C@H]1CO[C@@H](CN)C1: 25.9
CC(C)CC(=O)NCN: 0.0